## Conformers (calculated, gas phase, atoms numbered as in the SMILES, hydrogens last, ±0.1 kcal/mol)

### CCCNC(=O)[C@@H](N)CF

conformer: shape, ΔE (kcal/mol)
1: C1-C2-C3-N4 -178°; C2-C3-N4-C5 85°; C3-N4-C5-O6 4°; N4-C5-C7-N8 -11°; C5-C7-N8-H20 161°, 0.00
2: C1-C2-C3-N4 -63°; C2-C3-N4-C5 101°; C3-N4-C5-O6 2°; N4-C5-C7-N8 -13°; C5-C7-N8-H20 -82°; hydrogen bond N4-H···N8 2.16 Å, 0.01
3: C1-C2-C3-N4 -63°; C2-C3-N4-C5 -82°; C3-N4-C5-O6 -2°; N4-C5-C7-N8 10°; C5-C7-N8-H20 -154°; hydrogen bond N4-H···N8 2.15 Å, 0.25
4: C1-C2-C3-N4 -178°; C2-C3-N4-C5 85°; C3-N4-C5-O6 0°; N4-C5-C7-N8 22°; C5-C7-N8-H20 76°, 0.26
5: C1-C2-C3-N4 63°; C2-C3-N4-C5 87°; C3-N4-C5-O6 -1°; N4-C5-C7-N8 23°; C5-C7-N8-H20 -167°, 0.32

### CCCNC(=O)[C@@H](N)S(C)(=O)=O

1: C1-C2-C3-N4 -62°; C2-C3-N4-C5 102°; C3-N4-C5-O6 4°; N4-C5-C7-N8 7°; C5-C7-N8-H22 77°, 0.00
2: C1-C2-C3-N4 -63°; C2-C3-N4-C5 -83°; C3-N4-C5-O6 -2°; N4-C5-C7-N8 7°; C5-C7-N8-H22 76°, 0.55
3: C1-C2-C3-N4 -62°; C2-C3-N4-C5 -78°; C3-N4-C5-O6 -8°; N4-C5-C7-N8 -178°; C5-C7-N8-H22 18°; hydrogen bond N4-H···O11 2.11 Å, 0.88
4: C1-C2-C3-N4 179°; C2-C3-N4-C5 158°; C3-N4-C5-O6 -1°; N4-C5-C7-N8 8°; C5-C7-N8-H22 76°, 1.04